## Conformers of FC(F)[C@H]1C[C@H](/N=C\c2ccno2)[C@@H](Nc2ncco2)C1 (computed, isolated molecules, atoms numbered as in the SMILES, hydrogens last, ±0.1 kcal/mol)

{"conformer": "1", "shape": "F1-C2-C4-C5 -180°; C5-C6-N7-C8 161°; N7-C8-C9-C10 16°; C6-C14-N15-C16 -159°; C14-N15-C16-N17 21°", "delta_e_kcal_per_mol": 0.00}
{"conformer": "2", "shape": "F1-C2-C4-C5 -53°; C5-C6-N7-C8 150°; N7-C8-C9-C10 -179°; C6-C14-N15-C16 -81°; C14-N15-C16-N17 146°", "delta_e_kcal_per_mol": 0.73}
{"conformer": "3", "shape": "F1-C2-C4-C5 64°; C5-C6-N7-C8 84°; N7-C8-C9-C10 180°; C6-C14-N15-C16 -172°; C14-N15-C16-N17 -17°", "delta_e_kcal_per_mol": 1.25}
{"conformer": "4", "shape": "F1-C2-C4-C5 -53°; C5-C6-N7-C8 138°; N7-C8-C9-C10 22°; C6-C14-N15-C16 -172°; C14-N15-C16-N17 -16°", "delta_e_kcal_per_mol": 1.30}
{"conformer": "5", "shape": "F1-C2-C4-C5 -63°; C5-C6-N7-C8 138°; N7-C8-C9-C10 8°; C6-C14-N15-C16 -78°; C14-N15-C16-N17 -20°", "delta_e_kcal_per_mol": 2.07}